Bond strengths of CC(=O)OCC(CN)CF, calculated (isolated molecules, 298.15 K, machine-learned potential, ±0.5 kcal/mol)

bond	radicals formed	bond dissociation enthalpy (kcal/mol)
C-C	CC(=O)OC[CH]CF + [CH2]N	83.5
C-N	[CH2]C(CF)COC(C)=O + amino radical, [NH2]	85.8
C-O	CC([O])=O + [CH2]C(CN)CF	88.9
C-C	[CH2]OC(C)=O + NC[CH]CF	89.0
C-H	CC(=O)OCC([CH]N)CF + hydrogen atom, [H]	90.4
C-C	CC(=O)OC[CH]CN + [CH2]F	91.8
C-C	methyl radical, [CH3] + NCC(CF)CO[C]=O	94.3
C-H	CC(=O)OC[C](CN)CF + hydrogen atom, [H]	98.4
C-H	[CH2]C(=O)OCC(CN)CF + hydrogen atom, [H]	98.5
C-H	CC(=O)O[CH]C(CN)CF + hydrogen atom, [H]	98.7
N-H	CC(=O)OCC(C[NH])CF + hydrogen atom, [H]	99.2
C-O	acetyl radical, C[C]=O + NCC(C[O])CF	99.4
C-H	CC(=O)OCC([CH]F)CN + hydrogen atom, [H]	99.4
C-F	[CH2]C(CN)COC(C)=O + fluorine atom, [F]	111.7